**Calculated electron affinities of radicals (gas phase, 298.15 K, ±0.6 kcal/mol)**

| radical | anion | electron affinity (kcal/mol) |
| --- | --- | --- |
| [CH2]C(=O)CC(=O)OCc1ccccc1 | [CH2-]C(=O)CC(=O)OCc1ccccc1 | 48.2 |
| C#CCCCC[CH]S(C)(=O)=O | C#CCCCC[CH-]S(C)(=O)=O | 48.6 |
| C#CCCCCCS([CH2])(=O)=O | C#CCCCCCS([CH2-])(=O)=O | 53.4 |
| [CH2]C(=O)Oc1cccc(NC(=O)CC(N)=O)c1 | [CH2-]C(=O)Oc1cccc(NC(=O)CC(N)=O)c1 | 54.7 |
| CSC([CH]C=O)Cc1ccc(Cl)cc1 | CSC([CH-]C=O)Cc1ccc(Cl)cc1 | 55.7 |
| CC(=O)[CH]C(=O)OCc1ccccc1 | CC(=O)[CH-]C(=O)OCc1ccccc1 | 66.5 |
| CC(=O)Oc1cccc(NC(=O)[CH]C(N)=O)c1 | CC(=O)Oc1cccc(NC(=O)[CH-]C(N)=O)c1 | 68.1 |
| CC(=O)Oc1cccc([N]C(=O)CC(N)=O)c1 | CC(=O)Oc1cccc([N-]C(=O)CC(N)=O)c1 | 78.3 |
| [C]#CCCCCCS(C)(=O)=O | [C-]#CCCCCCS(C)(=O)=O | 78.8 |
| CC(=O)Oc1cccc(NC(=O)CC([NH])=O)c1 | CC(=O)Oc1cccc(NC(=O)CC([NH-])=O)c1 | 88.1 |
| [O]S(=O)(=O)OCCCCc1ccccc1 | O=S(=O)([O-])OCCCCc1ccccc1 | 113.6 |